A relaxed molecule: calculated positions (Å); atoms in the order of the SMILES, hydrogens last

CC(C)CSC(=O)CC(C)(C)C

atom x y z
C1 -3.11 -1.12 0.38
C2 -2.68 0.02 -0.53
C3 -3.87 0.85 -0.98
C4 -1.94 -0.50 -1.77
S5 -0.37 -1.31 -1.41
C6 0.64 0.13 -1.18
O7 0.23 1.25 -1.33
C8 2.06 -0.20 -0.77
C9 2.37 0.13 0.70
C10 3.77 -0.39 0.99
C11 2.33 1.63 0.94
C12 1.37 -0.57 1.63
H13 -3.82 -1.77 -0.14
H14 -2.27 -1.72 0.70
H15 -3.61 -0.73 1.27
H16 -1.99 0.67 0.01
H17 -3.56 1.69 -1.59
H18 -4.57 0.24 -1.55
H19 -4.41 1.25 -0.11
H20 -2.55 -1.24 -2.30
H21 -1.72 0.32 -2.45
H22 2.25 -1.26 -0.95
H23 2.72 0.38 -1.41
H24 3.83 -1.48 0.86
H25 4.51 0.07 0.33
H26 4.06 -0.16 2.02
H27 3.05 2.15 0.31
H28 1.35 2.05 0.73
H29 2.58 1.85 1.98
H30 1.35 -1.64 1.45
H31 0.36 -0.18 1.49
H32 1.66 -0.40 2.67

Double bond: C6=O7